# Electron affinities of radicals (calculated, gas phase, 298.15 K, ±0.5 kcal/mol)

radical: anion, electron affinity (kcal/mol)
CC(=O)C(C)[CH]C(=O)O: CC(=O)C(C)[CH-]C(=O)O, 50.6
CC(=O)C(C)CC([O])=O: CC(=O)C(C)CC(=O)[O-], 84.0